Enthalpies of isomers of C10H18N2O2S (calculated, isolated molecules, 298.15 K, from a machine-learned potential, ±3 kJ/mol)

isomer                                          enthalpy above the lowest of these (kJ/mol)
C[C@@H]1OCSCC[C@@H]2C[C@@H](C(N)=O)N[C@H]21     0
CO[C@@H]1C[C@@H]2CNCN(C(C)=O)[C@@H]2CS1         30
C/C(=N\O)[C@@]12CCC[C@@H](O)C[C@@H]1NCS2        175
CN(C)[C@@H]1SCC[C@@]2([N+](=O)[O-])CCC[C@@H]12  282